Conformers (calculated, gas phase, atoms numbered as in the SMILES, hydrogens last, machine-learned potential, ±0.1 kcal/mol)

C[C@@H](CN)Oc1nnc(S(N)(=O)=O)[nH]1

conformer	shape	energy above the lowest (kcal/mol)
1	C1-C2-C3-N4 -165°; C2-C3-N4-H21 -158°; C1-C2-O5-C6 143°; C2-O5-C6-N7 -135°; N8-C9-S10-N11 -6°; hydrogen bond N14-H···N4 1.89 Å	0.00
2	C1-C2-C3-N4 56°; C2-C3-N4-H21 -174°; C1-C2-O5-C6 156°; C2-O5-C6-N7 1°; N8-C9-S10-N11 -2°	0.18
3	C1-C2-C3-N4 57°; C2-C3-N4-H21 -174°; C1-C2-O5-C6 79°; C2-O5-C6-N7 4°; N8-C9-S10-N11 13°	0.23
4	C1-C2-C3-N4 59°; C2-C3-N4-H21 55°; C1-C2-O5-C6 79°; C2-O5-C6-N7 2°; N8-C9-S10-N11 3°	0.30
5	C1-C2-C3-N4 -72°; C2-C3-N4-H21 -62°; C1-C2-O5-C6 157°; C2-O5-C6-N7 -1°; N8-C9-S10-N11 6°	0.56

COc1ccc(/C=C\c2ccccc2)cc1

conformer	shape	energy above the lowest (kcal/mol)
1	C1-O2-C3-C4 -179°; C5-C6-C7-C8 143°; C7-C8-C9-C10 142°	0.00
2	C1-O2-C3-C4 1°; C5-C6-C7-C8 -144°; C7-C8-C9-C10 -142°	0.00
3	C1-O2-C3-C4 0°; C5-C6-C7-C8 -36°; C7-C8-C9-C10 -41°	0.00
4	C1-O2-C3-C4 0°; C5-C6-C7-C8 -144°; C7-C8-C9-C10 37°	0.00
5	C1-O2-C3-C4 1°; C5-C6-C7-C8 -88°; C7-C8-C9-C10 179°	1.71

C1=C([C@@H]2CO2)[C@@H]1Cc1ccccc1

conformer	shape	energy above the lowest (kcal/mol)
1	C1-C2-C3-C4 -161°; C2-C6-C7-C8 73°; C6-C7-C8-C9 58°	0.00
2	C1-C2-C3-C4 -150°; C2-C6-C7-C8 -147°; C6-C7-C8-C9 85°	0.70
3	C1-C2-C3-C4 -20°; C2-C6-C7-C8 86°; C6-C7-C8-C9 -82°	1.55
4	C1-C2-C3-C4 -28°; C2-C6-C7-C8 89°; C6-C7-C8-C9 100°	1.58
5	C1-C2-C3-C4 62°; C2-C6-C7-C8 -147°; C6-C7-C8-C9 88°	1.72

C1=C([C@@H]2CO2)[C@H]1Cc1ccccc1

conformer	shape	energy above the lowest (kcal/mol)
1	C1-C2-C3-C4 -161°; C2-C6-C7-C8 -96°; C6-C7-C8-C9 87°	0.00
2	C1-C2-C3-C4 -149°; C2-C6-C7-C8 148°; C6-C7-C8-C9 89°	1.23
3	C1-C2-C3-C4 65°; C2-C6-C7-C8 -81°; C6-C7-C8-C9 88°	1.63
4	C1-C2-C3-C4 63°; C2-C6-C7-C8 -83°; C6-C7-C8-C9 87°	1.64
5	C1-C2-C3-C4 70°; C2-C6-C7-C8 151°; C6-C7-C8-C9 90°	2.30

COC(=O)NC(=O)NC(C)C

conformer	shape	energy above the lowest (kcal/mol)
1	C1-O2-C3-O4 0°; O2-C3-N5-C6 -179°; C3-N5-C6-O7 -179°; N5-C6-N8-C9 -178°; C6-N8-C9-C10 -159°; hydrogen bond N8-H···O4 1.94 Å	0.00
2	C1-O2-C3-O4 0°; O2-C3-N5-C6 0°; C3-N5-C6-O7 -180°; N5-C6-N8-C9 -178°; C6-N8-C9-C10 76°	4.28
3	C1-O2-C3-O4 1°; O2-C3-N5-C6 3°; C3-N5-C6-O7 178°; N5-C6-N8-C9 180°; C6-N8-C9-C10 -157°	4.32

C=C(NC[C@@H]1S[C@@H]1O)[C@@H]1N[C@@H]1NC(C)=O

conformer	shape	energy above the lowest (kcal/mol)
1	C1-C2-N3-C4 15°; C2-N3-C4-C5 69°; N3-C4-C5-S6 156°; S6-C7-O8-H23 79°; C1-C2-C9-N10 -164°	0.00
2	C1-C2-N3-C4 16°; C2-N3-C4-C5 142°; N3-C4-C5-S6 6°; S6-C7-O8-H23 70°; C1-C2-C9-N10 -38°; hydrogen bond O8-H···O15 1.76 Å; hydrogen bond N12-H···O8 2.00 Å	0.17
3	C1-C2-N3-C4 9°; C2-N3-C4-C5 71°; N3-C4-C5-S6 154°; S6-C7-O8-H23 -167°; C1-C2-C9-N10 -25°; hydrogen bond N3-H···O15 2.20 Å; hydrogen bond O8-H···O15 1.91 Å	1.30
4	C1-C2-N3-C4 -149°; C2-N3-C4-C5 -165°; N3-C4-C5-S6 -70°; S6-C7-O8-H23 79°; C1-C2-C9-N10 -33°	4.19
5	C1-C2-N3-C4 16°; C2-N3-C4-C5 67°; N3-C4-C5-S6 146°; S6-C7-O8-H23 87°; C1-C2-C9-N10 -27°	4.59